**Computed enthalpies of isomers (isolated molecules, 298.15 K, from a machine-learned potential, ±2 kJ/mol)**

**C9H16OS**

isomer: ΔH relative to the lowest isomer listed (kJ/mol)
- C=C[C@@H](S/C=C\O)C(C)(C)C: 0
- C=C[C@@H](CCO)C[C@@H](S)C=C: 37
- C=C[C@@H](OC/C=C\S)C(C)C: 56
- C=C(/C=C/[S@@](C)=O)C(C)(C)C: 66
- C=C[C@@H](CC)OC/C=C\SC: 68
- C=C[C@@H](COC)S/C=C/CC: 84

**C4H6O4**

- CC(=O)OOC(C)=O: 0
- CC(=O)CC(=O)OO: 44
- O=C(C[C@@H]1CO1)OO: 161

**C9H16O2**

- CC[C@@H]1CCC[C@H]1C(=O)OC: 0
- CC[C@@H]1CC[C@@H](C(=O)OC)C1: 1
- CC(C)[C@@H]1C[C@@H](O)CCC1=O: 15
- O[C@@]12CCCC[C@@H]1CCOC2: 30
- C=CCC(=O)OCC(C)(C)C: 46
- C=CCOC(=O)CC(C)(C)C: 51
- CC(=O)OCC(C)(C)C1CC1: 71
- CC(=O)/C=C/[C@@H](O)C(C)(C)C: 73
- COCC1=CCC[C@@H]1CCO: 148
- O=CC[C@@H](CCO)C1CCC1: 154
- C=C[C@@H](CO)O/C=C\C(C)C: 191
- C#CCC(OC)(OC)C(C)C: 268